# Isomers (calculated, gas phase, 298.15 K, from a machine-learned potential, ±2 kJ/mol)

## C6H5F3N2O2

| isomer | enthalpy above the lowest of these (kJ/mol) |
| --- | --- |
| CC(=O)n1cc(OC(F)(F)F)cn1 | 0 |
| CC(=O)Nc1nocc1C(F)(F)F | 53 |
| OCc1cnncc1OC(F)(F)F | 95 |
| COc1ccnnc1OC(F)(F)F | 107 |
| ONc1ccc(OC(F)(F)F)nc1 | 109 |

## C7H11NO

| isomer | enthalpy above the lowest of these (kJ/mol) |
| --- | --- |
| N#C[C@@H]1CCCC[C@@H]1O | 0 |
| N#C[C@@H]1CCC[C@@H](O)C1 | 2 |
| N#C[C@@H]1CCC[C@@H]1CO | 31 |
| CO[C@@H]1CCC[C@H]1C#N | 69 |
| CC(=O)CN1C=CCC1 | 96 |
| O=C[C@@H]1C[N@@]1C1CCC1 | 229 |
| C#CC[C@@H]1C[N@@]1CCO | 307 |
| C1CC1[C@@H]1C[N@@]1[C@H]1CO1 | 322 |